Calculated proton affinities of CC(C)C(C)NC(=O)c1ccccc1 (isolated molecules, 298.15 K, ±2 kJ/mol)

ion formed: atom; proton affinity (kJ/mol)
- CC(C)C(C)NC(=[OH+])c1ccccc1: O; 926